Conformers, calculated (gas phase, atoms numbered as in the SMILES, hydrogens last, from a machine-learned potential, ±0.1 kcal/mol):

C=CCOC/C=C\CCl:

conformer: shape | relative energy (kcal/mol)
1: C1-C2-C3-O4 2°; C2-C3-O4-C5 176°; C3-O4-C5-C6 -74°; O4-C5-C6-C7 -16°; C6-C7-C8-Cl9 118° | 0.00
2: C1-C2-C3-O4 -121°; C2-C3-O4-C5 -175°; C3-O4-C5-C6 73°; O4-C5-C6-C7 33°; C6-C7-C8-Cl9 -112° | 0.27
3: C1-C2-C3-O4 -127°; C2-C3-O4-C5 -176°; C3-O4-C5-C6 73°; O4-C5-C6-C7 -119°; C6-C7-C8-Cl9 111° | 0.42
4: C1-C2-C3-O4 -1°; C2-C3-O4-C5 -179°; C3-O4-C5-C6 -175°; O4-C5-C6-C7 -115°; C6-C7-C8-Cl9 -107° | 0.64

C=CCOC/C=C/CF:

1: C1-C2-C3-O4 -126°; C2-C3-O4-C5 70°; C3-O4-C5-C6 180°; O4-C5-C6-C7 0°; C6-C7-C8-F9 0° | 0.00
2: C1-C2-C3-O4 0°; C2-C3-O4-C5 180°; C3-O4-C5-C6 -180°; O4-C5-C6-C7 0°; C6-C7-C8-F9 0° | 0.02
3: C1-C2-C3-O4 -126°; C2-C3-O4-C5 -178°; C3-O4-C5-C6 180°; O4-C5-C6-C7 0°; C6-C7-C8-F9 0° | 0.23
4: C1-C2-C3-O4 7°; C2-C3-O4-C5 82°; C3-O4-C5-C6 -171°; O4-C5-C6-C7 2°; C6-C7-C8-F9 0° | 0.25
5: C1-C2-C3-O4 -1°; C2-C3-O4-C5 -179°; C3-O4-C5-C6 71°; O4-C5-C6-C7 -126°; C6-C7-C8-F9 -123° | 0.35

C=CCOC/C=C/F:

1: C1-C2-C3-O4 -125°; C2-C3-O4-C5 67°; C3-O4-C5-C6 68°; O4-C5-C6-C7 -119° | 0.00
2: C1-C2-C3-O4 0°; C2-C3-O4-C5 178°; C3-O4-C5-C6 71°; O4-C5-C6-C7 -119° | 0.58
3: C1-C2-C3-O4 0°; C2-C3-O4-C5 178°; C3-O4-C5-C6 -177°; O4-C5-C6-C7 -119° | 0.77
4: C1-C2-C3-O4 -7°; C2-C3-O4-C5 -82°; C3-O4-C5-C6 172°; O4-C5-C6-C7 -2° | 1.00
5: C1-C2-C3-O4 -126°; C2-C3-O4-C5 -176°; C3-O4-C5-C6 176°; O4-C5-C6-C7 119° | 1.08

17
C=CCOC/C=C/F conformer 1, 0.00 kcal/mol
C 1.67 1.62 0.14
C 1.83 0.31 0.29
C 1.18 -0.71 -0.60
O 0.42 -1.66 0.13
C -0.72 -1.11 0.76
C -1.76 -0.67 -0.22
C -2.15 0.60 -0.29
F -3.10 1.01 -1.15
H 1.04 2.02 -0.65
H 2.17 2.33 0.78
H 2.46 -0.08 1.08
H 1.94 -1.29 -1.12
H 0.56 -0.20 -1.35
H -0.44 -0.27 1.40
H -1.11 -1.90 1.39
H -2.20 -1.40 -0.89
H -1.77 1.40 0.32

17
C=CCOC/C=C/F conformer 2, 0.58 kcal/mol
C 2.65 0.97 1.18
C 2.24 0.64 -0.04
C 0.81 0.38 -0.41
O -0.02 0.56 0.71
C -1.39 0.37 0.40
C -1.74 -1.06 0.14
C -2.22 -1.45 -1.03
F -2.55 -2.73 -1.28
H 1.95 1.08 1.99
H 3.70 1.14 1.38
H 2.95 0.53 -0.85
H 0.72 -0.63 -0.82
H 0.51 1.08 -1.21
H -1.68 0.99 -0.45
H -1.93 0.73 1.28
H -1.57 -1.79 0.92
H -2.41 -0.81 -1.88

17
C=CCOC/C=C/F conformer 3, 0.77 kcal/mol
C -1.97 2.14 -0.40
C -1.79 1.23 -1.35
C -0.87 0.06 -1.25
O -0.21 0.06 -0.00
C 0.63 -1.06 0.13
C 1.24 -1.04 1.49
C 2.55 -0.97 1.66
F 3.11 -0.98 2.88
H -2.65 2.97 -0.55
H -1.43 2.08 0.53
H -2.34 1.30 -2.29
H -1.44 -0.87 -1.37
H -0.13 0.10 -2.06
H 1.41 -1.05 -0.63
H 0.04 -1.98 -0.01
H 0.58 -1.09 2.35
H 3.28 -0.90 0.87

17
C=CCOC/C=C/F conformer 4, 1.00 kcal/mol
C 1.96 0.02 1.18
C 1.41 -1.19 1.20
C 0.34 -1.65 0.25
O -0.16 -0.62 -0.58
C -1.14 0.16 0.07
C -1.48 1.34 -0.76
C -0.89 1.60 -1.92
F -1.23 2.68 -2.64
H 2.74 0.29 1.88
H 1.64 0.77 0.47
H 1.75 -1.93 1.92
H 0.74 -2.42 -0.41
H -0.48 -2.11 0.82
H -2.04 -0.45 0.25
H -0.77 0.49 1.05
H -2.25 2.01 -0.40
H -0.12 1.01 -2.38

C=CCOC/C=C\F:

1: C1-C2-C3-O4 -2°; C2-C3-O4-C5 179°; C3-O4-C5-C6 -74°; O4-C5-C6-C7 119° | 0.00
2: C1-C2-C3-O4 -126°; C2-C3-O4-C5 -177°; C3-O4-C5-C6 -73°; O4-C5-C6-C7 117° | 0.25
3: C1-C2-C3-O4 0°; C2-C3-O4-C5 -179°; C3-O4-C5-C6 -178°; O4-C5-C6-C7 129° | 0.34
4: C1-C2-C3-O4 127°; C2-C3-O4-C5 179°; C3-O4-C5-C6 -180°; O4-C5-C6-C7 131° | 0.58
5: C1-C2-C3-O4 -125°; C2-C3-O4-C5 -177°; C3-O4-C5-C6 180°; O4-C5-C6-C7 130° | 0.62

17
C=CCOC/C=C\F conformer 1, 0.00 kcal/mol
C 0.65 2.87 -0.73
C 0.05 2.29 0.30
C -0.38 0.86 0.34
O -0.09 0.23 -0.88
C -0.46 -1.14 -0.88
C 0.48 -1.97 -0.06
C 0.14 -2.67 1.01
F -1.12 -2.71 1.46
H 0.87 2.32 -1.63
H 0.93 3.91 -0.68
H -0.17 2.85 1.20
H -1.46 0.80 0.55
H 0.13 0.35 1.17
H -1.48 -1.26 -0.52
H -0.42 -1.45 -1.92
H 1.52 -1.99 -0.35
H 0.81 -3.27 1.61

17
C=CCOC/C=C\F conformer 2, 0.25 kcal/mol
C 0.26 -1.46 2.73
C -0.18 -0.30 2.26
C -0.45 -0.05 0.82
O 0.27 1.11 0.42
C 0.03 1.46 -0.93
C 0.70 0.51 -1.88
C 0.08 -0.27 -2.75
F -1.26 -0.28 -2.86
H 0.42 -1.62 3.79
H 0.46 -2.29 2.07
H -0.37 0.53 2.93
H -1.52 0.13 0.65
H -0.16 -0.92 0.22
H -1.04 1.49 -1.13
H 0.44 2.46 -1.05
H 1.78 0.45 -1.85
H 0.55 -0.96 -3.43

17
C=CCOC/C=C\F conformer 3, 0.34 kcal/mol
C -1.19 -1.89 -1.94
C -1.73 -1.75 -0.74
C -1.17 -0.88 0.35
O 0.00 -0.25 -0.09
C 0.56 0.56 0.94
C 1.77 1.23 0.39
C 2.01 2.53 0.47
F 1.16 3.38 1.06
H -1.64 -2.53 -2.68
H -0.28 -1.37 -2.21
H -2.64 -2.27 -0.48
H -0.97 -1.49 1.24
H -1.92 -0.13 0.64
H -0.17 1.30 1.28
H 0.82 -0.07 1.80
H 2.51 0.61 -0.10
H 2.88 3.03 0.08

17
C=CCOC/C=C\F conformer 4, 0.58 kcal/mol
C -1.66 -2.50 1.78
C -1.65 -1.36 1.10
C -0.49 -0.42 1.08
O -0.15 -0.15 -0.26
C 0.93 0.76 -0.34
C 1.23 1.00 -1.78
C 1.37 2.19 -2.34
F 1.26 3.32 -1.63
H -2.52 -3.15 1.80
H -0.79 -2.82 2.35
H -2.52 -1.06 0.53
H -0.75 0.52 1.58
H 0.36 -0.86 1.62
H 1.81 0.33 0.16
H 0.68 1.70 0.16
H 1.33 0.13 -2.43
H 1.59 2.38 -3.38

C=CCOC/C=C\NC(C)=O:

1: C1-C2-C3-O4 -120°; C2-C3-O4-C5 176°; C3-O4-C5-C6 -71°; O4-C5-C6-C7 -27°; C6-C7-N8-C9 177°; hydrogen bond N8-H···O4 2.04 Å | 0.00
2: C1-C2-C3-O4 -121°; C2-C3-O4-C5 69°; C3-O4-C5-C6 68°; O4-C5-C6-C7 38°; C6-C7-N8-C9 178°; hydrogen bond N8-H···O4 2.07 Å | 0.64
3: C1-C2-C3-O4 122°; C2-C3-O4-C5 173°; C3-O4-C5-C6 -71°; O4-C5-C6-C7 -35°; C6-C7-N8-C9 -179°; hydrogen bond N8-H···O4 2.06 Å | 1.15
4: C1-C2-C3-O4 -8°; C2-C3-O4-C5 -83°; C3-O4-C5-C6 -73°; O4-C5-C6-C7 -34°; C6-C7-N8-C9 -178°; hydrogen bond N8-H···O4 2.06 Å | 1.32
5: C1-C2-C3-O4 -122°; C2-C3-O4-C5 72°; C3-O4-C5-C6 180°; O4-C5-C6-C7 12°; C6-C7-N8-C9 178°; hydrogen bond N8-H···O4 2.00 Å | 1.35

C=CCOC/C=C/O:

1: C1-C2-C3-O4 -126°; C2-C3-O4-C5 68°; C3-O4-C5-C6 68°; O4-C5-C6-C7 -117°; C6-C7-O8-H18 1° | 0.00
2: C1-C2-C3-O4 0°; C2-C3-O4-C5 179°; C3-O4-C5-C6 -72°; O4-C5-C6-C7 116°; C6-C7-O8-H18 -1° | 0.47
3: C1-C2-C3-O4 -128°; C2-C3-O4-C5 -174°; C3-O4-C5-C6 -70°; O4-C5-C6-C7 116°; C6-C7-O8-H18 0° | 0.73
4: C1-C2-C3-O4 -125°; C2-C3-O4-C5 70°; C3-O4-C5-C6 175°; O4-C5-C6-C7 115°; C6-C7-O8-H18 1° | 0.75
5: C1-C2-C3-O4 -125°; C2-C3-O4-C5 72°; C3-O4-C5-C6 -175°; O4-C5-C6-C7 -116°; C6-C7-O8-H18 -2° | 0.94

18
C=CCOC/C=C/O conformer 1, 0.00 kcal/mol
C 0.35 0.99 -2.24
C -0.42 -0.07 -2.04
C -1.36 -0.20 -0.87
O -1.14 -1.39 -0.13
C 0.11 -1.40 0.56
C 0.16 -0.42 1.68
C 1.02 0.60 1.68
O 1.16 1.54 2.65
H 1.00 1.06 -3.11
H 0.35 1.83 -1.56
H -0.40 -0.90 -2.73
H -1.27 0.69 -0.23
H -2.39 -0.27 -1.22
H 0.20 -2.42 0.93
H 0.93 -1.22 -0.13
H -0.54 -0.55 2.50
H 1.72 0.76 0.88
H 0.53 1.36 3.36

18
C=CCOC/C=C/O conformer 2, 0.47 kcal/mol
C 2.53 -1.64 -1.18
C 2.09 -1.36 0.05
C 1.07 -0.32 0.37
O 0.64 0.33 -0.80
C -0.36 1.31 -0.55
C -1.68 0.72 -0.18
C -2.23 0.91 1.01
O -3.43 0.43 1.44
H 2.15 -1.10 -2.03
H 3.27 -2.41 -1.34
H 2.47 -1.90 0.90
H 0.22 -0.79 0.89
H 1.50 0.41 1.07
H -0.43 1.88 -1.47
H -0.02 1.99 0.24
H -2.18 0.12 -0.93
H -1.75 1.50 1.79
H -3.83 -0.07 0.73

18
C=CCOC/C=C/O conformer 3, 0.73 kcal/mol
C 0.90 2.67 1.72
C 0.47 1.44 1.99
C 0.43 0.34 0.98
O -0.87 -0.22 0.98
C -0.98 -1.36 0.14
C -0.91 -1.02 -1.31
C 0.07 -1.46 -2.10
O 0.21 -1.22 -3.43
H 1.22 2.95 0.72
H 0.94 3.43 2.48
H 0.14 1.18 2.98
H 0.69 0.73 -0.01
H 1.16 -0.44 1.23
H -1.94 -1.80 0.40
H -0.19 -2.08 0.39
H -1.70 -0.39 -1.72
H 0.87 -2.08 -1.72
H -0.52 -0.68 -3.73

18
C=CCOC/C=C/O conformer 4, 0.75 kcal/mol
C 0.35 -0.80 2.98
C 1.10 -0.32 1.98
C 0.86 1.02 1.34
O 0.70 0.93 -0.06
C -0.52 0.30 -0.43
C -0.66 0.36 -1.90
C -0.67 -0.74 -2.65
O -0.81 -0.80 -4.00
H -0.49 -0.24 3.37
H 0.56 -1.76 3.43
H 1.93 -0.89 1.59
H -0.01 1.50 1.80
H 1.73 1.66 1.49
H -1.34 0.82 0.07
H -0.53 -0.74 -0.09
H -0.75 1.34 -2.36
H -0.58 -1.73 -2.22
H -0.88 0.09 -4.34